# Computed reaction thermochemistry (isolated molecules, 298.15 K, ±0.7 kcal/mol)

reaction: type, reaction enthalpy (kcal/mol), Gibbs energy of reaction (kcal/mol), log10 K
- CCC1CCCCC1C(C)C + ClCl -> CC(C)C1CCCCC1CCCl + Cl: chlorination of a saturated carbon, -29.5, -28.9, 21.1
- CCC1CCCCC1C(C)C + C -> CCC + CCC1CCCCC1C: exchange of groups with methane, 2.3, 0.2, -0.2
- CCC1CCCCC1C(C)C + ClCl -> CC(C)C1CCCCC1C(C)Cl + Cl: chlorination of a saturated carbon, -32.4, -31.6, 23.1
- CN(C)c1cscc1C1CC1 + ClCl -> CN(C)c1cscc1C1(Cl)CC1 + Cl: chlorination of a saturated carbon, -28.7, -27.8, 20.4
- CN(C)c1cscc1C1CC1 + ClCl -> CN(C)c1csc(Cl)c1C1CC1 + Cl: chlorination of the aromatic ring, -25.8, -25.1, 18.4
- CN(C)c1cscc1C1CC1 + ClCl -> CN(C)c1c(C2CC2)csc1Cl + Cl: chlorination of the aromatic ring, -23.2, -23.0, 16.9
- CN(C)c1cscc1C1CC1 + [H][H] -> CC(C)c1cscc1N(C)C: opening of the three-membered ring with hydrogen, -35.9, -27.8, 20.4
- CSC(=O)COC(F)(F)F + C -> CCOC(F)(F)F + CSC=O: exchange of groups with methane, 4.1, 1.6, -1.2
- CSC(=O)COC(F)(F)F + OO -> CS(=O)C(=O)COC(F)(F)F + O: oxidation of the sulfur atom with hydrogen peroxide, -39.3, -37.8, 27.7
- CSC(=O)COC(F)(F)F + C -> COC(F)(F)F + CSC(C)=O: exchange of groups with methane, 0.0, -3.2, 2.4
- CSC(=O)COC(F)(F)F + ClCl -> O=C(COC(F)(F)F)SCCl + Cl: chlorination of a saturated carbon, -24.5, -23.6, 17.3